## Heats of reaction, computed (isolated molecules, 298.15 K, ±0.5 kcal/mol)

reaction	ΔH (kcal/mol)
CC(=O)C=CC[SiH3] + C=CC=C (1,3-butadiene) ⇌ CC(=O)C1CC=CCC1C[SiH3]	-35.7
CC(=O)C=CC[SiH3] + O (water) ⇌ CC(=O)CC(O)C[SiH3]	-10.6
CC(=O)C=CC[SiH3] + CN (methylamine) ⇌ CN=C(C)C=CC[SiH3] + O (water)	-0.4
CC(=O)C=CC[SiH3] + Br (hydrogen bromide) ⇌ CC(=O)C(Br)CC[SiH3]	-12.5